Reaction energies (computed, isolated molecules, 298.15 K, ±0.03 eV)

{"reaction": "CS(=O)(=O)C1CCCC(Br)N1 + hydrogen chloride, Cl → CS(=O)(=O)C1CCCC(Cl)N1 + hydrogen bromide, Br", "type": "exchange of bromine for chlorine", "reaction_enthalpy_ev": 0.099}
{"reaction": "CS(=O)(=O)C1CCCC(Br)N1 → CS(=O)(=O)C1CCC=CN1 + hydrogen bromide, Br", "type": "loss of hydrogen bromide", "reaction_enthalpy_ev": 0.765}
{"reaction": "CC(C)(C)CC(=O)CC1CC1 + hydrogen cyanide, C#N → CC(C)(C)CC(O)(C#N)CC1CC1", "type": "addition of hydrogen cyanide to the carbonyl group", "reaction_enthalpy_ev": -0.440}
{"reaction": "CC(C)(C)CC(=O)CC1CC1 + hydrogen, [H][H] → CC(C)CC(=O)CC(C)(C)C", "type": "opening of the three-membered ring with hydrogen", "reaction_enthalpy_ev": -1.667}
{"reaction": "CC(NC(=O)c1ccccc1)N(C)C + water, O → CC(N)N(C)C + benzoic acid, O=C(O)c1ccccc1", "type": "hydrolysis of the C(=O)-N bond", "reaction_enthalpy_ev": 0.239}
{"reaction": "CC(NC(=O)c1ccccc1)N(C)C + chlorine, ClCl → CN(C)C(C)(Cl)NC(=O)c1ccccc1 + hydrogen chloride, Cl", "type": "chlorination of a saturated carbon", "reaction_enthalpy_ev": -1.376}
{"reaction": "Cc1ccc(C2=CC2C#N)cc1 + nitric acid, O[N+](=O)[O-] → Cc1ccc(C2=CC2C#N)c([N+](=O)[O-])c1 + water, O", "type": "nitration of the aromatic ring with nitric acid", "reaction_enthalpy_ev": -1.153}
{"reaction": "Cc1ccc(C2=CC2C#N)cc1 + water, O → Cc1ccc(C2C(O)C2C#N)cc1", "type": "addition of water to the C=C bond", "reaction_enthalpy_ev": -1.141}
{"reaction": "CCOC1CCCCC1SC + chlorine, ClCl → CCOC1CC(Cl)CCC1SC + hydrogen chloride, Cl", "type": "chlorination of a saturated carbon", "reaction_enthalpy_ev": -1.364}
{"reaction": "CCOC1CCCCC1SC + chlorine, ClCl → CCOC1CCCC(Cl)C1SC + hydrogen chloride, Cl", "type": "chlorination of a saturated carbon", "reaction_enthalpy_ev": -1.266}
{"reaction": "CN(C)C(O)Cl + chlorine, ClCl → CN(C)C(O)(Cl)Cl + hydrogen chloride, Cl", "type": "chlorination of a saturated carbon", "reaction_enthalpy_ev": -1.079}
{"reaction": "CN(C)C(O)Cl → CN(C)C(=O)Cl + hydrogen, [H][H]", "type": "loss of hydrogen from the alcohol", "reaction_enthalpy_ev": 0.190}